# Conformers (computed, gas phase, atoms numbered as in the SMILES, hydrogens last, machine-learned potential, ±0.004 eV)

## CC(=O)[C@H](c1nc[nH]n1)c1n[nH]cc1N(C)C

{"conformer": "1", "shape": "C1-C2-C4-C5 -167°; C2-C4-C5-N6 80°; C2-C4-C10-N11 -149°; C13-C14-N15-C16 -109°", "relative_energy_ev": 0.000}
{"conformer": "2", "shape": "C1-C2-C4-C5 -1°; C2-C4-C5-N6 -81°; C2-C4-C10-N11 -141°; C13-C14-N15-C16 -63°", "relative_energy_ev": 0.013}
{"conformer": "3", "shape": "C1-C2-C4-C5 176°; C2-C4-C5-N6 -78°; C2-C4-C10-N11 41°; C13-C14-N15-C16 -13°", "relative_energy_ev": 0.046}
{"conformer": "4", "shape": "C1-C2-C4-C5 52°; C2-C4-C5-N6 105°; C2-C4-C10-N11 -8°; C13-C14-N15-C16 -118°", "relative_energy_ev": 0.052}
{"conformer": "5", "shape": "C1-C2-C4-C5 82°; C2-C4-C5-N6 162°; C2-C4-C10-N11 65°; C13-C14-N15-C16 -21°", "relative_energy_ev": 0.053}

## CC(=O)[C@H](c1nnc2c(OC[N+](=O)[O-])cc(Cl)nc2n1)S(N)(=O)=O

{"conformer": "1", "shape": "C1-C2-C4-C5 -137°; C2-C4-C5-N6 -84°; C8-C9-O10-C11 -8°; C9-O10-C11-N12 -69°; O10-C11-N12-O13 3°; hydrogen bond N22-H···N6 2.23 Å", "relative_energy_ev": 0.000}
{"conformer": "2", "shape": "C1-C2-C4-C5 -135°; C2-C4-C5-N6 -88°; C8-C9-O10-C11 -56°; C9-O10-C11-N12 -80°; O10-C11-N12-O13 12°; hydrogen bond N22-H···N6 2.22 Å", "relative_energy_ev": 0.024}
{"conformer": "3", "shape": "C1-C2-C4-C5 -175°; C2-C4-C5-N6 96°; C8-C9-O10-C11 51°; C9-O10-C11-N12 78°; O10-C11-N12-O13 167°", "relative_energy_ev": 0.079}
{"conformer": "4", "shape": "C1-C2-C4-C5 -178°; C2-C4-C5-N6 -86°; C8-C9-O10-C11 -7°; C9-O10-C11-N12 -69°; O10-C11-N12-O13 3°", "relative_energy_ev": 0.143}
{"conformer": "5", "shape": "C1-C2-C4-C5 78°; C2-C4-C5-N6 178°; C8-C9-O10-C11 7°; C9-O10-C11-N12 69°; O10-C11-N12-O13 178°", "relative_energy_ev": 0.158}

## CC(=O)[C@H](c1nncs1)[C@@H]1CC[C@H](S(N)(=O)=O)SC1

{"conformer": "1", "shape": "C1-C2-C4-C5 -65°; C2-C4-C5-N6 -52°; C2-C4-C10-C11 -71°; C12-C13-S14-N15 170°; C13-S14-N15-H31 98°; C4 on C10 equatorial; S14 on C13 axial", "relative_energy_ev": 0.000}
{"conformer": "2", "shape": "C1-C2-C4-C5 -49°; C2-C4-C5-N6 -36°; C2-C4-C10-C11 -162°; C12-C13-S14-N15 56°; C13-S14-N15-H31 116°; C4 on C10 equatorial; S14 on C13 axial", "relative_energy_ev": 0.072}
{"conformer": "3", "shape": "C1-C2-C4-C5 71°; C2-C4-C5-N6 -88°; C2-C4-C10-C11 -57°; C12-C13-S14-N15 -81°; C13-S14-N15-H31 131°; C4 on C10 equatorial; S14 on C13 axial", "relative_energy_ev": 0.074}
{"conformer": "4", "shape": "C1-C2-C4-C5 74°; C2-C4-C5-N6 -87°; C2-C4-C10-C11 -59°; C12-C13-S14-N15 177°; C13-S14-N15-H31 -133°", "relative_energy_ev": 0.098}
{"conformer": "5", "shape": "C1-C2-C4-C5 73°; C2-C4-C5-N6 -82°; C2-C4-C10-C11 -59°; C12-C13-S14-N15 57°; C13-S14-N15-H31 118°", "relative_energy_ev": 0.163}

## CC(=O)[C@H](c1nnncc1/C=N/O)[C@@H]1CCNC1

{"conformer": "1", "shape": "C1-C2-C4-C5 81°; C2-C4-C5-N6 -94°; C9-C10-C11-N12 -19°; C11-N12-O13-H25 180°; C2-C4-C14-C15 -62°", "relative_energy_ev": 0.000}
{"conformer": "2", "shape": "C1-C2-C4-C5 78°; C2-C4-C5-N6 -96°; C9-C10-C11-N12 -18°; C11-N12-O13-H25 180°; C2-C4-C14-C15 -57°", "relative_energy_ev": 0.019}
{"conformer": "3", "shape": "C1-C2-C4-C5 -80°; C2-C4-C5-N6 112°; C9-C10-C11-N12 18°; C11-N12-O13-H25 -179°; C2-C4-C14-C15 -72°", "relative_energy_ev": 0.043}
{"conformer": "4", "shape": "C1-C2-C4-C5 -166°; C2-C4-C5-N6 -109°; C9-C10-C11-N12 176°; C11-N12-O13-H25 178°; C2-C4-C14-C15 -178°", "relative_energy_ev": 0.054}
{"conformer": "5", "shape": "C1-C2-C4-C5 -53°; C2-C4-C5-N6 -33°; C9-C10-C11-N12 -177°; C11-N12-O13-H25 -179°; C2-C4-C14-C15 62°", "relative_energy_ev": 0.057}

## CC(=O)[C@H](c1nnncc1/C=N\O)[C@@H]1CCNC1

{"conformer": "1", "shape": "C1-C2-C4-C5 83°; C2-C4-C5-N6 -91°; C9-C10-C11-N12 -38°; C11-N12-O13-H25 -177°; C2-C4-C14-C15 -58°", "relative_energy_ev": 0.000}
{"conformer": "2", "shape": "C1-C2-C4-C5 81°; C2-C4-C5-N6 -92°; C9-C10-C11-N12 -37°; C11-N12-O13-H25 -177°; C2-C4-C14-C15 -61°", "relative_energy_ev": 0.019}
{"conformer": "3", "shape": "C1-C2-C4-C5 -89°; C2-C4-C5-N6 100°; C9-C10-C11-N12 51°; C11-N12-O13-H25 179°; C2-C4-C14-C15 -69°", "relative_energy_ev": 0.046}

## CC(=O)[C@]1(Br)C[C@H](F)[C@]1(S)N(C)C

{"conformer": "1", "shape": "C1-C2-C4-Br5 -66°; C7-C9-S10-H20 147°; C7-C9-N11-C12 53°", "relative_energy_ev": 0.000}
{"conformer": "2", "shape": "C1-C2-C4-Br5 -66°; C7-C9-S10-H20 -65°; C7-C9-N11-C12 52°", "relative_energy_ev": 0.012}
{"conformer": "3", "shape": "C1-C2-C4-Br5 -52°; C7-C9-S10-H20 -66°; C7-C9-N11-C12 176°", "relative_energy_ev": 0.058}
{"conformer": "4", "shape": "C1-C2-C4-Br5 138°; C7-C9-S10-H20 -67°; C7-C9-N11-C12 58°", "relative_energy_ev": 0.074}